## Dissociation curves of C=CCC=O and CN (methylamine), C···N (computed, isolated molecules, molecules kept rigid in the shapes that they have in contact, zero with the same shapes far apart, ±0.4 kJ/mol)

distance (Å): interaction energy (kJ/mol)
2.55: -10
2.75: -18
2.95: -20
3.15: -19
3.35: -17
3.65: -13
3.95: -10
4.45: -6
4.95: -4
5.95: -2
6.95: -1
8.95: 0